# Bond lengths and angles (computed, gas phase, atoms numbered as in the SMILES, hydrogens last)

## CC(C)(C)N1C[C@H](S)CC1=O

{"bond": "C1-C2", "length_angstrom": 1.528}
{"bond": "C2-C3", "length_angstrom": 1.524}
{"bond": "C2-C4", "length_angstrom": 1.527}
{"bond": "C2-N5", "length_angstrom": 1.479}
{"bond": "N5-C6", "length_angstrom": 1.458}
{"bond": "C6-C7", "length_angstrom": 1.531}
{"bond": "C7-S8", "length_angstrom": 1.817}
{"bond": "C7-C9", "length_angstrom": 1.523}
{"bond": "C9-C10", "length_angstrom": 1.519}
{"bond": "C10=O11", "length_angstrom": 1.217}
{"bond": "C10-N5", "length_angstrom": 1.369}
{"bond": "C1-H12", "length_angstrom": 1.090}
{"bond": "C1-H13", "length_angstrom": 1.091}
{"bond": "C1-H14", "length_angstrom": 1.088}
{"bond": "C3-H15", "length_angstrom": 1.090}
{"bond": "C3-H16", "length_angstrom": 1.089}
{"bond": "C3-H17", "length_angstrom": 1.090}
{"bond": "C4-H18", "length_angstrom": 1.090}
{"bond": "C4-H19", "length_angstrom": 1.085}
{"bond": "C4-H20", "length_angstrom": 1.090}
{"bond": "C6-H21", "length_angstrom": 1.097}
{"bond": "C6-H22", "length_angstrom": 1.085}
{"bond": "C7-H23", "length_angstrom": 1.088}
{"bond": "S8-H24", "length_angstrom": 1.340}
{"bond": "C9-H25", "length_angstrom": 1.093}
{"bond": "C9-H26", "length_angstrom": 1.085}

{"angle": "C1-C2-C3", "value_degrees": 109.6}
{"angle": "C1-C2-C4", "value_degrees": 110.8}
{"angle": "C1-C2-N5", "value_degrees": 109.3}
{"angle": "C3-C2-C4", "value_degrees": 108.5}
{"angle": "C3-C2-N5", "value_degrees": 109.3}
{"angle": "C4-C2-N5", "value_degrees": 109.3}
{"angle": "C2-N5-C6", "value_degrees": 123.1}
{"angle": "C2-N5-C10", "value_degrees": 122.3}
{"angle": "C6-N5-C10", "value_degrees": 111.3}
{"angle": "N5-C6-C7", "value_degrees": 102.9}
{"angle": "C6-C7-S8", "value_degrees": 112.3}
{"angle": "C6-C7-C9", "value_degrees": 102.4}
{"angle": "S8-C7-C9", "value_degrees": 112.9}
{"angle": "C7-C9-C10", "value_degrees": 103.9}

## CC(=O)CCN(C)C(=O)CC(C)=O

{"bond": "C1-C2", "length_angstrom": 1.501}
{"bond": "C2=O3", "length_angstrom": 1.215}
{"bond": "C2-C4", "length_angstrom": 1.512}
{"bond": "C4-C5", "length_angstrom": 1.536}
{"bond": "C5-N6", "length_angstrom": 1.450}
{"bond": "N6-C7", "length_angstrom": 1.452}
{"bond": "N6-C8", "length_angstrom": 1.360}
{"bond": "C8=O9", "length_angstrom": 1.225}
{"bond": "C8-C10", "length_angstrom": 1.519}
{"bond": "C10-C11", "length_angstrom": 1.525}
{"bond": "C11-C12", "length_angstrom": 1.501}
{"bond": "C11=O13", "length_angstrom": 1.211}
{"bond": "C1-H14", "length_angstrom": 1.090}
{"bond": "C1-H15", "length_angstrom": 1.091}
{"bond": "C1-H16", "length_angstrom": 1.085}
{"bond": "C4-H17", "length_angstrom": 1.091}
{"bond": "C4-H18", "length_angstrom": 1.089}
{"bond": "C5-H19", "length_angstrom": 1.090}
{"bond": "C5-H20", "length_angstrom": 1.086}
{"bond": "C7-H21", "length_angstrom": 1.091}
{"bond": "C7-H22", "length_angstrom": 1.090}
{"bond": "C7-H23", "length_angstrom": 1.083}
{"bond": "C10-H24", "length_angstrom": 1.088}
{"bond": "C10-H25", "length_angstrom": 1.087}
{"bond": "C12-H26", "length_angstrom": 1.091}
{"bond": "C12-H27", "length_angstrom": 1.085}
{"bond": "C12-H28", "length_angstrom": 1.089}

{"angle": "C1-C2-O3", "value_degrees": 122.6}
{"angle": "C1-C2-C4", "value_degrees": 117.6}
{"angle": "O3-C2-C4", "value_degrees": 119.8}
{"angle": "C2-C4-C5", "value_degrees": 111.1}
{"angle": "C4-C5-N6", "value_degrees": 113.5}
{"angle": "C5-N6-C7", "value_degrees": 116.5}
{"angle": "C5-N6-C8", "value_degrees": 117.5}
{"angle": "C7-N6-C8", "value_degrees": 124.6}
{"angle": "N6-C8-O9", "value_degrees": 121.8}
{"angle": "N6-C8-C10", "value_degrees": 117.7}
{"angle": "O9-C8-C10", "value_degrees": 120.5}
{"angle": "C8-C10-C11", "value_degrees": 112.7}
{"angle": "C10-C11-C12", "value_degrees": 116.8}
{"angle": "C10-C11-O13", "value_degrees": 120.3}

## CN[C@]12CCCC[C@H]1OCC[C@H]2C(=O)N[C@H]1NC[C@H]2CC[C@H]2N1

{"bond": "C1-N2", "length_angstrom": 1.458}
{"bond": "N2-C3", "length_angstrom": 1.476}
{"bond": "C3-C4", "length_angstrom": 1.534}
{"bond": "C4-C5", "length_angstrom": 1.528}
{"bond": "C5-C6", "length_angstrom": 1.524}
{"bond": "C6-C7", "length_angstrom": 1.524}
{"bond": "C7-C8", "length_angstrom": 1.519}
{"bond": "C8-O9", "length_angstrom": 1.417}
{"bond": "O9-C10", "length_angstrom": 1.416}
{"bond": "C10-C11", "length_angstrom": 1.511}
{"bond": "C11-C12", "length_angstrom": 1.526}
{"bond": "C12-C13", "length_angstrom": 1.529}
{"bond": "C13=O14", "length_angstrom": 1.222}
{"bond": "C13-N15", "length_angstrom": 1.362}
{"bond": "N15-C16", "length_angstrom": 1.443}
{"bond": "C16-N17", "length_angstrom": 1.465}
{"bond": "N17-C18", "length_angstrom": 1.464}
{"bond": "C18-C19", "length_angstrom": 1.519}
{"bond": "C19-C20", "length_angstrom": 1.545}
{"bond": "C20-C21", "length_angstrom": 1.548}
{"bond": "C21-C22", "length_angstrom": 1.544}
{"bond": "C22-N23", "length_angstrom": 1.457}
{"bond": "C8-C3", "length_angstrom": 1.547}
{"bond": "N23-C16", "length_angstrom": 1.449}
{"bond": "C12-C3", "length_angstrom": 1.554}
{"bond": "C22-C19", "length_angstrom": 1.547}
{"bond": "C1-H24", "length_angstrom": 1.094}
{"bond": "C1-H25", "length_angstrom": 1.089}
{"bond": "C1-H26", "length_angstrom": 1.089}
{"bond": "N2-H27", "length_angstrom": 1.010}
{"bond": "C4-H28", "length_angstrom": 1.093}
{"bond": "C4-H29", "length_angstrom": 1.091}
{"bond": "C5-H30", "length_angstrom": 1.091}
{"bond": "C5-H31", "length_angstrom": 1.095}
{"bond": "C6-H32", "length_angstrom": 1.091}
{"bond": "C6-H33", "length_angstrom": 1.091}
{"bond": "C7-H34", "length_angstrom": 1.090}
{"bond": "C7-H35", "length_angstrom": 1.093}
{"bond": "C8-H36", "length_angstrom": 1.098}
{"bond": "C10-H37", "length_angstrom": 1.088}
{"bond": "C10-H38", "length_angstrom": 1.099}
{"bond": "C11-H39", "length_angstrom": 1.090}
{"bond": "C11-H40", "length_angstrom": 1.089}
{"bond": "C12-H41", "length_angstrom": 1.095}
{"bond": "N15-H42", "length_angstrom": 1.020}
{"bond": "C16-H43", "length_angstrom": 1.097}
{"bond": "N17-H44", "length_angstrom": 1.011}
{"bond": "C18-H45", "length_angstrom": 1.091}
{"bond": "C18-H46", "length_angstrom": 1.090}
{"bond": "C19-H47", "length_angstrom": 1.090}
{"bond": "C20-H48", "length_angstrom": 1.088}
{"bond": "C20-H49", "length_angstrom": 1.089}
{"bond": "C21-H50", "length_angstrom": 1.088}
{"bond": "C21-H51", "length_angstrom": 1.088}
{"bond": "C22-H52", "length_angstrom": 1.095}
{"bond": "N23-H53", "length_angstrom": 1.011}

{"angle": "C1-N2-C3", "value_degrees": 118.5}
{"angle": "N2-C3-C4", "value_degrees": 107.5}
{"angle": "N2-C3-C8", "value_degrees": 111.4}
{"angle": "N2-C3-C12", "value_degrees": 109.0}
{"angle": "C4-C3-C8", "value_degrees": 109.8}
{"angle": "C4-C3-C12", "value_degrees": 110.3}
{"angle": "C8-C3-C12", "value_degrees": 108.7}
{"angle": "C3-C4-C5", "value_degrees": 113.4}
{"angle": "C4-C5-C6", "value_degrees": 111.3}
{"angle": "C5-C6-C7", "value_degrees": 110.6}
{"angle": "C6-C7-C8", "value_degrees": 111.4}
{"angle": "C7-C8-O9", "value_degrees": 106.9}
{"angle": "C7-C8-C3", "value_degrees": 112.0}
{"angle": "O9-C8-C3", "value_degrees": 111.9}

## CN[C@]12CCCC[C@H]1OCC[C@@H]2C(=O)N[C@H]1NC[C@H]2CC[C@@H]2N1

{"bond": "C1-N2", "length_angstrom": 1.461}
{"bond": "N2-C3", "length_angstrom": 1.472}
{"bond": "C3-C4", "length_angstrom": 1.537}
{"bond": "C4-C5", "length_angstrom": 1.523}
{"bond": "C5-C6", "length_angstrom": 1.522}
{"bond": "C6-C7", "length_angstrom": 1.521}
{"bond": "C7-C8", "length_angstrom": 1.521}
{"bond": "C8-O9", "length_angstrom": 1.416}
{"bond": "O9-C10", "length_angstrom": 1.423}
{"bond": "C10-C11", "length_angstrom": 1.529}
{"bond": "C11-C12", "length_angstrom": 1.523}
{"bond": "C12-C13", "length_angstrom": 1.518}
{"bond": "C13=O14", "length_angstrom": 1.229}
{"bond": "C13-N15", "length_angstrom": 1.349}
{"bond": "N15-C16", "length_angstrom": 1.464}
{"bond": "C16-N17", "length_angstrom": 1.458}
{"bond": "N17-C18", "length_angstrom": 1.474}
{"bond": "C18-C19", "length_angstrom": 1.507}
{"bond": "C19-C20", "length_angstrom": 1.545}
{"bond": "C20-C21", "length_angstrom": 1.566}
{"bond": "C21-C22", "length_angstrom": 1.534}
{"bond": "C22-N23", "length_angstrom": 1.452}
{"bond": "C8-C3", "length_angstrom": 1.548}
{"bond": "N23-C16", "length_angstrom": 1.464}
{"bond": "C12-C3", "length_angstrom": 1.569}
{"bond": "C22-C19", "length_angstrom": 1.517}
{"bond": "C1-H24", "length_angstrom": 1.094}
{"bond": "C1-H25", "length_angstrom": 1.089}
{"bond": "C1-H26", "length_angstrom": 1.086}
{"bond": "N2-H27", "length_angstrom": 1.010}
{"bond": "C4-H28", "length_angstrom": 1.090}
{"bond": "C4-H29", "length_angstrom": 1.093}
{"bond": "C5-H30", "length_angstrom": 1.094}
{"bond": "C5-H31", "length_angstrom": 1.091}
{"bond": "C6-H32", "length_angstrom": 1.092}
{"bond": "C6-H33", "length_angstrom": 1.091}
{"bond": "C7-H34", "length_angstrom": 1.090}
{"bond": "C7-H35", "length_angstrom": 1.094}
{"bond": "C8-H36", "length_angstrom": 1.099}
{"bond": "C10-H37", "length_angstrom": 1.089}
{"bond": "C10-H38", "length_angstrom": 1.095}
{"bond": "C11-H39", "length_angstrom": 1.092}
{"bond": "C11-H40", "length_angstrom": 1.091}
{"bond": "C12-H41", "length_angstrom": 1.092}
{"bond": "N15-H42", "length_angstrom": 1.004}
{"bond": "C16-H43", "length_angstrom": 1.089}
{"bond": "N17-H44", "length_angstrom": 1.012}
{"bond": "C18-H45", "length_angstrom": 1.090}
{"bond": "C18-H46", "length_angstrom": 1.098}
{"bond": "C19-H47", "length_angstrom": 1.094}
{"bond": "C20-H48", "length_angstrom": 1.090}
{"bond": "C20-H49", "length_angstrom": 1.086}
{"bond": "C21-H50", "length_angstrom": 1.087}
{"bond": "C21-H51", "length_angstrom": 1.090}
{"bond": "C22-H52", "length_angstrom": 1.095}
{"bond": "N23-H53", "length_angstrom": 1.014}

{"angle": "C1-N2-C3", "value_degrees": 118.6}
{"angle": "N2-C3-C4", "value_degrees": 114.9}
{"angle": "N2-C3-C8", "value_degrees": 105.5}
{"angle": "N2-C3-C12", "value_degrees": 110.7}
{"angle": "C4-C3-C8", "value_degrees": 110.4}
{"angle": "C4-C3-C12", "value_degrees": 108.4}
{"angle": "C8-C3-C12", "value_degrees": 106.8}
{"angle": "C3-C4-C5", "value_degrees": 114.0}
{"angle": "C4-C5-C6", "value_degrees": 109.6}
{"angle": "C5-C6-C7", "value_degrees": 109.3}
{"angle": "C6-C7-C8", "value_degrees": 113.3}
{"angle": "C7-C8-O9", "value_degrees": 108.6}
{"angle": "C7-C8-C3", "value_degrees": 114.4}
{"angle": "O9-C8-C3", "value_degrees": 109.4}